Calculated reaction enthalpies from bond strengths (gas phase, 298.15 K, bond dissociation enthalpies in kcal/mol, ±0.5 kcal/mol):

COC(=N)Cc1ccc(Cl)cc1 + [H][H] -> Clc1ccccc1 + COC(C)=N: ΔH -7.5 kcal/mol
  broken: C-C in COC(=N)Cc1ccc(Cl)cc1 98.0, H-H in [H][H] 104.1
  formed: C-H in Clc1ccccc1 113.4, C-H in COC(C)=N 96.2